Isomers (calculated, gas phase, 298.15 K, ±0.03 eV)

C10H10O3

| isomer | ΔH relative to the lowest isomer listed (eV) |
| --- | --- |
| CC(=O)Cc1ccc(C(=O)O)cc1 | 0.000 |
| C=Cc1cccc(C(=O)OC)c1O | 0.733 |
| O=CCC(=O)c1cccc(CO)c1 | 1.294 |
| O=C(/C=C\O)COc1ccccc1 | 1.471 |
| CC#CCOC(=O)Cc1ccco1 | 2.942 |
| C=C/C=C(\OC(C)=O)C(=O)C#CC | 3.208 |

C12H13ClO2

| isomer | ΔH relative to the lowest isomer listed (eV) |
| --- | --- |
| O=C1[C@H](CO)CC[C@H]1c1ccc(Cl)cc1 | 0.000 |
| CC(=O)CC[C@H](C=O)c1ccc(Cl)cc1 | 0.115 |
| C=C(C)COC(=O)Cc1ccc(Cl)cc1 | 0.175 |
| C=C[C@H](OC(=O)CCCl)c1ccccc1 | 0.283 |
| COC(=O)[C@H]1CC[C@@H]1c1ccc(Cl)cc1 | 0.416 |
| COc1ccc(/C=C/C(=O)CCCl)cc1 | 0.788 |
| COC/C=C/[C@H](C=O)c1ccc(Cl)cc1 | 1.490 |